Reaction enthalpies from bond strengths (calculated, gas phase, 298.15 K, bond dissociation enthalpies in kJ/mol, ±2 kJ/mol)

CP(C)c1ccc(CC#N)o1 + ClCl -> Cl + CP(C)c1oc(CC#N)cc1Cl: ΔH -105.6 kJ/mol
  broken: H-C in CP(C)c1ccc(CC#N)o1 502.3, Cl-Cl in ClCl 242.0
  formed: H-Cl in Cl 431.1, C-Cl in CP(C)c1oc(CC#N)cc1Cl 418.8